Calculated geometry of C[Si](C)(C)C(=N)CC=O, C6H13NOSi (gas phase, Å, at the energy minimum)

Rotational constants (GHz): 1.842, 0.923, 0.805

22
C[Si](C)(C)C(=N)CC=O
C -0.83 0.97 1.44
Si -0.34 -0.55 0.49
C -1.83 -1.30 -0.35
C 0.48 -1.80 1.60
C 0.90 -0.04 -0.85
N 2.09 -0.52 -0.98
C 0.52 1.06 -1.82
C 1.06 2.37 -1.28
O 0.37 3.30 -0.96
H -1.61 0.74 2.17
H 0.02 1.39 1.98
H -1.22 1.75 0.78
H -2.58 -1.60 0.38
H -2.30 -0.59 -1.03
H -1.55 -2.19 -0.93
H -0.21 -2.13 2.38
H 0.80 -2.69 1.05
H 1.36 -1.38 2.10
H 2.27 -1.22 -0.26
H 1.01 0.86 -2.77
H -0.56 1.15 -1.95
H 2.15 2.41 -1.19